# Calculated electron affinities of radicals (gas phase, 298.15 K, machine-learned potential, ±2 kJ/mol)

| radical | anion | electron affinity (kJ/mol) |
| --- | --- | --- |
| COC([O])CC(F)F | COC([O-])CC(F)F | 272 |
| [O]C1CNCCO1 | [O-]C1CNCCO1 | 233 |
| OC1C[N]CCO1 | OC1C[N-]CCO1 | 135 |
| [CH2]C(=O)ONCF | [CH2-]C(=O)ONCF | 207 |
| [C]#CCC(=O)OCF | [C-]#CCC(=O)OCF | 327 |
| C#C[CH]C(=O)OCF | C#C[CH-]C(=O)OCF | 230 |
| CC(C)(C)c1cnccc1C([NH])=O | CC(C)(C)c1cnccc1C([NH-])=O | 332 |
| [NH]CNS(=O)(=O)CN | [NH-]CNS(=O)(=O)CN | 219 |
| NC[N]S(=O)(=O)CN | NC[N-]S(=O)(=O)CN | 306 |
| N[CH]S(=O)(=O)NCN | N[CH-]S(=O)(=O)NCN | 144 |
| [NH]CS(=O)(=O)NCN | [NH-]CS(=O)(=O)NCN | 219 |
| [CH2]C(=O)Cc1cccc(C=CC2CC2)c1 | [CH2-]C(=O)Cc1cccc(C=CC2CC2)c1 | 210 |
| CC(=O)[CH]c1cccc(C=CC2CC2)c1 | CC(=O)[CH-]c1cccc(C=CC2CC2)c1 | 208 |
| [C]#CCC(=O)OCS(C)(=O)=O | [C-]#CCC(=O)OCS(C)(=O)=O | 362 |
| C#C[CH]C(=O)OCS(C)(=O)=O | C#C[CH-]C(=O)OCS(C)(=O)=O | 269 |
| C#CCC(=O)O[CH]S(C)(=O)=O | C#CCC(=O)O[CH-]S(C)(=O)=O | 223 |
| CO[CH]C(=O)NCc1ccccc1 | CO[CH-]C(=O)NCc1ccccc1 | 125 |
| COCC(=O)[N]Cc1ccccc1 | COCC(=O)[N-]Cc1ccccc1 | 290 |
| COCC(C)[CH]C(=O)O | COCC(C)[CH-]C(=O)O | 180 |
| COCC(C)CC([O])=O | COCC(C)CC(=O)[O-] | 331 |